## Computed bond strengths (isolated molecules, 298.15 K, ±0.02 eV)

### Cc1cccc(ON=O)c1

bond: radicals formed | bond dissociation enthalpy (eV)
C-C: methyl radical, [CH3] + O=NOc1c[c]ccc1 | 4.492
C-O: Cc1c[c]ccc1 + [O]N=O | 3.167
N-O: Cc1cccc([O])c1 + [N]=O | 0.844
C-H: [CH2]c1cccc(ON=O)c1 + hydrogen atom, [H] | 3.894
C-H: Cc1[c]ccc(ON=O)c1 + hydrogen atom, [H] | 4.914
C-H: Cc1c[c]cc(ON=O)c1 + hydrogen atom, [H] | 4.891
C-H: Cc1cc[c]c(ON=O)c1 + hydrogen atom, [H] | 4.957
C-H: Cc1[c]c(ON=O)ccc1 + hydrogen atom, [H] | 4.939

### CC(C)(C)c1cccnc1[N+](=O)[O-]

C-C: methyl radical, [CH3] + C[C](C)c1cccnc1[N+](=O)[O-] | 3.252
C-C: tert-butyl radical, C[C](C)C + O=[N+]([O-])c1[c]cccn1 | 4.211
C-H: [CH2]C(C)(C)c1cccnc1[N+](=O)[O-] + hydrogen atom, [H] | 4.411
C-H: CC(C)(C)c1[c]ccnc1[N+](=O)[O-] + hydrogen atom, [H] | 4.798
C-H: CC(C)(C)c1c[c]cnc1[N+](=O)[O-] + hydrogen atom, [H] | 4.935
C-H: CC(C)(C)c1cc[c]nc1[N+](=O)[O-] + hydrogen atom, [H] | 4.745
C-N: CC(C)(C)c1[c]nccc1 + O=[N+][O-] | 2.619

### CN(C)c1cc(C(=O)O)ccc1C(F)(F)F

C-N: methyl radical, [CH3] + C[N]c1cc(C(=O)O)ccc1C(F)(F)F | 3.010
C-N: C[N]C + O=C(O)c1c[c]c(C(F)(F)F)cc1 | 4.028
C-C: CN(C)c1c[c]ccc1C(F)(F)F + O=[C]O | 4.592
C-O: CN(C)c1cc([C]=O)ccc1C(F)(F)F + hydroxyl radical, [OH] | 4.770
C-C: CN(C)c1[c]ccc(C(=O)O)c1 + F[C](F)F | 4.516
C-F: CN(C)c1cc(C(=O)O)ccc1[C](F)F + fluorine atom, [F] | 5.036
C-H: [CH2]N(C)c1cc(C(=O)O)ccc1C(F)(F)F + hydrogen atom, [H] | 4.014
C-H: CN(C)c1[c]c(C(=O)O)ccc1C(F)(F)F + hydrogen atom, [H] | 4.945
O-H: CN(C)c1cc(C([O])=O)ccc1C(F)(F)F + hydrogen atom, [H] | 4.774
C-H: CN(C)c1cc(C(=O)O)[c]cc1C(F)(F)F + hydrogen atom, [H] | 4.976
C-H: CN(C)c1cc(C(=O)O)c[c]c1C(F)(F)F + hydrogen atom, [H] | 4.941

### N#CCS(=O)(=O)NCN

C-C: [C]#N + [CH2]S(=O)(=O)NCN | 5.192
C-S: [CH2]C#N + NCN[S](=O)=O | 2.729
N-S: N#CC[S](=O)=O + [NH]CN | 3.416
C-N: N#CCS([NH])(=O)=O + [CH2]N | 3.843
C-N: [CH2]NS(=O)(=O)CC#N + amino radical, [NH2] | 3.723
C-H: N#C[CH]S(=O)(=O)NCN + hydrogen atom, [H] | 4.188
N-H: N#CCS(=O)(=O)[N]CN + hydrogen atom, [H] | 4.597
C-H: N#CCS(=O)(=O)N[CH]N + hydrogen atom, [H] | 4.013
N-H: N#CCS(=O)(=O)NC[NH] + hydrogen atom, [H] | 4.394